**Acidities (calculated, gas phase, 298.15 K, machine-learned potential, ±0.5 kcal/mol)**

NNC1CC1S(=O)(=O)NC1CCSCS1:

{"ion_formed": "NNC1CC1S(=O)(=O)[N-]C1CCSCS1", "atom": "N", "deprotonation_enthalpy_kcal_per_mol": 332.6}
{"ion_formed": "NNC1C[C-]1S(=O)(=O)NC1CCSCS1", "atom": "C", "deprotonation_enthalpy_kcal_per_mol": 363.4}
{"ion_formed": "[NH-]NC1CC1S(=O)(=O)NC1CCSCS1", "atom": "N", "deprotonation_enthalpy_kcal_per_mol": 375.4}

C#CCC1COOC1:

{"ion_formed": "[C-]#CCC1COOC1", "atom": "C", "deprotonation_enthalpy_kcal_per_mol": 373.6}

CC(=O)Nc1csc(C(N)=O)n1:

{"ion_formed": "CC(=O)[N-]c1csc(C(N)=O)n1", "atom": "N", "deprotonation_enthalpy_kcal_per_mol": 341.2}
{"ion_formed": "CC(=O)Nc1csc(C([NH-])=O)n1", "atom": "N", "deprotonation_enthalpy_kcal_per_mol": 351.0}

CC(F)S:

{"ion_formed": "CC(F)[S-]", "atom": "S", "deprotonation_enthalpy_kcal_per_mol": 345.7}